Conformers, computed (gas phase, atoms numbered as in the SMILES, hydrogens last, ±0.1 kcal/mol)

NC[C@@H](O)[C@H](O)COc1ccccc1:

conformer  shape                                                                                                                                                      ΔE (kcal/mol)
1          H15-N1-C2-C3 158°; N1-C2-C3-O4 -58°; C2-C3-O4-H20 41°; C2-C3-C5-O6 179°; C3-C5-O6-H22 43°; hydrogen bond O4-H···N1 2.25 Å; hydrogen bond O6-H···O4 2.22 Å  0.00
2          H15-N1-C2-C3 80°; N1-C2-C3-O4 51°; C2-C3-O4-H20 -35°; C2-C3-C5-O6 -68°; C3-C5-O6-H22 -41°; hydrogen bond O4-H···N1 2.11 Å; hydrogen bond O6-H···O4 2.14 Å  0.38
3          H15-N1-C2-C3 60°; N1-C2-C3-O4 -68°; C2-C3-O4-H20 169°; C2-C3-C5-O6 -180°; C3-C5-O6-H22 -176°; hydrogen bond O4-H···O6 2.21 Å                               1.26
4          H15-N1-C2-C3 62°; N1-C2-C3-O4 58°; C2-C3-O4-H20 -177°; C2-C3-C5-O6 -72°; C3-C5-O6-H22 -34°; hydrogen bond O6-H···O4 2.14 Å                                 1.82
5          H15-N1-C2-C3 163°; N1-C2-C3-O4 -42°; C2-C3-O4-H20 21°; C2-C3-C5-O6 -62°; C3-C5-O6-H22 -60°; hydrogen bond O4-H···N1 2.01 Å                                 1.91

NC[C@@H](O)C(O)O:

conformer  shape                                                                                                                                                       ΔE (kcal/mol)
1          H8-N1-C2-C3 -168°; N1-C2-C3-O4 -60°; C2-C3-O4-H13 95°; C2-C3-C5-O6 54°; C3-C5-O6-H15 -179°; hydrogen bond O4-H···O7 2.21 Å; hydrogen bond O7-H···N1 1.93 Å  0.00
2          H8-N1-C2-C3 67°; N1-C2-C3-O4 -55°; C2-C3-O4-H13 160°; C2-C3-C5-O6 -171°; C3-C5-O6-H15 154°; hydrogen bond O4-H···O6 2.11 Å; hydrogen bond O7-H···N1 1.84 Å  0.82
3          H8-N1-C2-C3 -162°; N1-C2-C3-O4 50°; C2-C3-O4-H13 -33°; C2-C3-C5-O6 -75°; C3-C5-O6-H15 -41°; hydrogen bond O4-H···N1 2.10 Å; hydrogen bond O6-H···O4 2.08 Å  2.00
4          H8-N1-C2-C3 -55°; N1-C2-C3-O4 61°; C2-C3-O4-H13 -176°; C2-C3-C5-O6 176°; C3-C5-O6-H15 169°; hydrogen bond O7-H···O4 2.26 Å                                  2.31
5          H8-N1-C2-C3 168°; N1-C2-C3-O4 171°; C2-C3-O4-H13 169°; C2-C3-C5-O6 63°; C3-C5-O6-H15 -31°; hydrogen bond O4-H···O7 2.23 Å; hydrogen bond O6-H···N1 1.91 Å   2.50

16
NC[C@@H](O)C(O)O conformer 1, 0.00 kcal/mol
N 0.0357 -1.6327 0.6041
C -1.0488 -0.7092 0.2388
C -0.5518 0.7274 0.2905
O -0.0936 1.0536 1.5930
C 0.5697 0.9988 -0.7084
O 0.0979 0.6086 -1.9730
O 1.7440 0.3278 -0.3473
H -0.2225 -2.5829 0.3786
H 0.1782 -1.5984 1.6056
H -1.3657 -0.9324 -0.7776
H -1.9147 -0.7955 0.9000
H -1.3853 1.3917 0.0614
H 0.8590 0.9125 1.5885
H 0.8208 2.0614 -0.6983
H 0.8088 0.7589 -2.6000
H 1.4684 -0.5895 -0.1558

16
NC[C@@H](O)C(O)O conformer 2, 0.82 kcal/mol
N 0.0651 1.1746 1.4496
C 1.0070 0.9193 0.3554
C 0.6485 -0.3912 -0.3188
O 0.6314 -1.3836 0.6866
C -0.6880 -0.3402 -1.0573
O -0.9667 -1.6762 -1.4277
O -1.7529 0.1518 -0.3084
H 0.2080 0.4825 2.1733
H 0.2231 2.0864 1.8539
H 0.9320 1.7287 -0.3718
H 2.0450 0.8640 0.6928
H 1.4113 -0.6227 -1.0702
H 0.1119 -2.1116 0.3275
H -0.5714 0.2647 -1.9646
H -1.9220 -1.7357 -1.5047
H -1.3823 0.5890 0.4844

16
NC[C@@H](O)C(O)O conformer 3, 2.00 kcal/mol
N 0.1006 -1.7910 -1.4406
C -0.5199 -0.5617 -0.9465
C 0.0572 -0.2515 0.4257
O 1.4690 -0.3056 0.3697
C -0.3238 1.1493 0.8806
O 0.4171 2.1132 0.1990
O -0.1079 1.2048 2.2687
H -0.0127 -1.8808 -2.4393
H -0.3225 -2.6054 -1.0163
H -0.2514 0.2496 -1.6231
H -1.6110 -0.6080 -0.8850
H -0.3187 -0.9654 1.1660
H 1.6623 -0.9875 -0.2883
H -1.3728 1.3542 0.6496
H 1.3151 1.7588 0.1546
H -0.1804 2.1272 2.5251

16
NC[C@@H](O)C(O)O conformer 4, 2.31 kcal/mol
N 1.9188 -1.6023 -0.3265
C 1.1676 -0.5958 0.4074
C 0.0723 0.0874 -0.3890
O -0.8498 -0.9178 -0.7932
C -0.6802 1.1289 0.4230
O -1.5818 1.7308 -0.4840
O -1.3534 0.5602 1.5032
H 1.2743 -2.2813 -0.7101
H 2.3930 -1.1801 -1.1144
H 1.8598 0.1619 0.7768
H 0.7165 -1.0685 1.2795
H 0.5006 0.5823 -1.2665
H -1.5016 -0.4897 -1.3556
H -0.0014 1.8734 0.8425
H -2.1880 2.2674 0.0323
H -1.7468 -0.2571 1.1744

NC[C@@H](O)[C@@H](O)c1ccc(Cl)cc1:

conformer  shape                                                                                                                                                        ΔE (kcal/mol)
1          H14-N1-C2-C3 -161°; N1-C2-C3-O4 49°; C2-C3-O4-H19 -33°; C2-C3-C5-O6 -65°; C3-C5-O6-H21 -46°; hydrogen bond O4-H···N1 2.08 Å; hydrogen bond O6-H···O4 2.18 Å  0.00
2          H14-N1-C2-C3 75°; N1-C2-C3-O4 -61°; C2-C3-O4-H19 98°; C2-C3-C5-O6 -70°; C3-C5-O6-H21 47°; hydrogen bond O4-H···O6 2.17 Å; hydrogen bond O6-H···N1 1.92 Å     0.06
3          H14-N1-C2-C3 154°; N1-C2-C3-O4 -39°; C2-C3-O4-H19 28°; C2-C3-C5-O6 -173°; C3-C5-O6-H21 35°; hydrogen bond O4-H···N1 2.01 Å; hydrogen bond O6-H···O4 2.10 Å   1.29
4          H14-N1-C2-C3 163°; N1-C2-C3-O4 -42°; C2-C3-O4-H19 29°; C2-C3-C5-O6 -50°; C3-C5-O6-H21 -165°; hydrogen bond N1-H···O6 2.24 Å; hydrogen bond O4-H···N1 2.03 Å  2.48
5          H14-N1-C2-C3 -161°; N1-C2-C3-O4 52°; C2-C3-O4-H19 -36°; C2-C3-C5-O6 57°; C3-C5-O6-H21 173°; hydrogen bond O4-H···N1 2.12 Å                                   2.68

NCC[C@@H](O)[C@@H](O)CF:

conformer  shape                                                                                                                                                       ΔE (kcal/mol)
1          H10-N1-C2-C3 -72°; N1-C2-C3-C4 -66°; C2-C3-C4-O5 61°; C3-C4-O5-H17 -33°; C3-C4-C6-O7 -65°; hydrogen bond O5-H···N1 1.89 Å; hydrogen bond O7-H···O5 2.20 Å   0.00
2          H10-N1-C2-C3 -72°; N1-C2-C3-C4 -63°; C2-C3-C4-O5 67°; C3-C4-O5-H17 -43°; C3-C4-C6-O7 -169°; hydrogen bond O5-H···N1 1.94 Å; hydrogen bond O7-H···O5 2.05 Å  1.62
3          H10-N1-C2-C3 -78°; N1-C2-C3-C4 -85°; C2-C3-C4-O5 -71°; C3-C4-O5-H17 -153°; C3-C4-C6-O7 52°; hydrogen bond O7-H···N1 1.96 Å                                  1.98
4          H10-N1-C2-C3 53°; N1-C2-C3-C4 63°; C2-C3-C4-O5 63°; C3-C4-O5-H17 174°; C3-C4-C6-O7 -178°; hydrogen bond O5-H···O7 2.24 Å                                    2.11
5          H10-N1-C2-C3 180°; N1-C2-C3-C4 -179°; C2-C3-C4-O5 173°; C3-C4-O5-H17 62°; C3-C4-C6-O7 -174°; hydrogen bond O7-H···O5 2.12 Å                                 3.21

NCC[C@@H](O)[C@H](O)CF:

conformer  shape                                                                                                                                                      ΔE (kcal/mol)
1          H10-N1-C2-C3 169°; N1-C2-C3-C4 -66°; C2-C3-C4-O5 63°; C3-C4-O5-H17 -35°; C3-C4-C6-O7 -70°; hydrogen bond O5-H···N1 1.89 Å; hydrogen bond O7-H···O5 2.10 Å  0.00
2          H10-N1-C2-C3 -63°; N1-C2-C3-C4 -72°; C2-C3-C4-O5 -56°; C3-C4-O5-H17 97°; C3-C4-C6-O7 -80°; hydrogen bond O5-H···O7 2.09 Å; hydrogen bond O7-H···N1 1.82 Å  0.25
3          H10-N1-C2-C3 170°; N1-C2-C3-C4 -64°; C2-C3-C4-O5 69°; C3-C4-O5-H17 -44°; C3-C4-C6-O7 61°; hydrogen bond O5-H···N1 1.96 Å                                   1.87
4          H10-N1-C2-C3 -176°; N1-C2-C3-C4 77°; C2-C3-C4-O5 162°; C3-C4-O5-H17 77°; C3-C4-C6-O7 72°; hydrogen bond O7-H···N1 1.84 Å                                   3.45
5          H10-N1-C2-C3 164°; N1-C2-C3-C4 54°; C2-C3-C4-O5 52°; C3-C4-O5-H17 -177°; C3-C4-C6-O7 -72°; hydrogen bond O7-H···O5 2.15 Å                                  3.99

NCC[C@@H](O)[C@@H](O)CO:

conformer  shape                                                                                                                                                                                       ΔE (kcal/mol)
1          H10-N1-C2-C3 177°; N1-C2-C3-C4 -73°; C2-C3-C4-O5 -55°; C3-C4-O5-H17 100°; C3-C4-C6-O7 -74°; hydrogen bond O5-H···O7 2.17 Å; hydrogen bond O7-H···N1 1.81 Å; hydrogen bond O9-H···O7 2.28 Å  0.00
2          H10-N1-C2-C3 -72°; N1-C2-C3-C4 -64°; C2-C3-C4-O5 65°; C3-C4-O5-H17 -40°; C3-C4-C6-O7 66°; hydrogen bond O5-H···N1 1.90 Å; hydrogen bond O9-H···O5 1.95 Å                                    0.23
3          H10-N1-C2-C3 -71°; N1-C2-C3-C4 -66°; C2-C3-C4-O5 62°; C3-C4-O5-H17 -36°; C3-C4-C6-O7 -68°; hydrogen bond O5-H···N1 1.90 Å; hydrogen bond O7-H···O5 2.13 Å                                   1.25
4          H10-N1-C2-C3 -79°; N1-C2-C3-C4 58°; C2-C3-C4-O5 57°; C3-C4-O5-H17 68°; C3-C4-C6-O7 -176°; hydrogen bond O5-H···O9 1.99 Å; hydrogen bond O7-H···O5 2.15 Å                                    3.42
5          H10-N1-C2-C3 168°; N1-C2-C3-C4 36°; C2-C3-C4-O5 -73°; C3-C4-O5-H17 172°; C3-C4-C6-O7 -61°; hydrogen bond O7-H···N1 1.80 Å; hydrogen bond O9-H···O7 2.21 Å                                   3.51